Conformers (computed, gas phase, atoms numbered as in the SMILES, hydrogens last, from a machine-learned potential, ±0.1 kcal/mol)

CS(=O)(=O)[C@@]12CCCCC[C@@H]1CN2:

{"conformer": "1", "shape": "C1-S2-C5-C6 159°", "energy_above_the_lowest_kcal_per_mol": 0.00}
{"conformer": "2", "shape": "C1-S2-C5-C6 46°", "energy_above_the_lowest_kcal_per_mol": 0.87}
{"conformer": "3", "shape": "C1-S2-C5-C6 59°", "energy_above_the_lowest_kcal_per_mol": 1.12}
{"conformer": "4", "shape": "C1-S2-C5-C6 -55°", "energy_above_the_lowest_kcal_per_mol": 1.77}
{"conformer": "5", "shape": "C1-S2-C5-C6 177°", "energy_above_the_lowest_kcal_per_mol": 1.91}

CS(=O)(=O)[C@@]12CCCCC[C@H]1CN2:

{"conformer": "1", "shape": "C1-S2-C5-C6 61°", "energy_above_the_lowest_kcal_per_mol": 0.00}
{"conformer": "2", "shape": "C1-S2-C5-C6 76°", "energy_above_the_lowest_kcal_per_mol": 0.68}
{"conformer": "3", "shape": "C1-S2-C5-C6 -48°", "energy_above_the_lowest_kcal_per_mol": 2.55}